Isomers, computed (gas phase, 298.15 K, machine-learned potential, ±0.3 kcal/mol)

C10H15BrF3N5O2:

isomer: relative enthalpy (kcal/mol)
C[C@](CN[C@H]1CC[C@@H](O)C1)(OC(F)(F)F)n1nnnc1Br: 1.0
C[C@](CN[C@@H]1CC[C@@H](O)C1)(OC(F)(F)F)n1nnnc1Br: 0.8
C[C@](CN[C@H]1CC[C@H](O)C1)(OC(F)(F)F)n1nnnc1Br: 0.4
C[C@](CN[C@@H]1CC[C@H](O)C1)(OC(F)(F)F)n1nnnc1Br: 0.0

C17H21N5S:

C(=N/[C@]12CCNC[C@H]1CCCSC2)/c1cc2ncccc2nn1: 11.1
C(=N/[C@]12CCNC[C@@H]1CCCSC2)/c1cc2ncccc2nn1: 8.6
C(=N\[C@]12CCNC[C@H]1CCCSC2)/c1cc2ncccc2nn1: 4.3
C(=N\[C@]12CCNC[C@@H]1CCCSC2)/c1cc2ncccc2nn1: 0.0

C18H23F2N3O:

FC(F)[C@H](O[C@H]1NC[C@@H]2CCCC[C@@H]2N1)c1[nH]cc2ccccc12: 6.3
FC(F)[C@H](O[C@H]1NC[C@H]2CCCC[C@@H]2N1)c1[nH]cc2ccccc12: 5.4
FC(F)[C@H](O[C@H]1NC[C@H]2CCCC[C@H]2N1)c1[nH]cc2ccccc12: 2.3
FC(F)[C@H](O[C@@H]1NC[C@H]2CCCC[C@@H]2N1)c1[nH]cc2ccccc12: 0.0

C8H12O3S:

C#CCC[C@H](OC(C)=O)[S@](C)=O: 0.9
C#CCC[C@H](OC(C)=O)[S@@](C)=O: 0.0